Geometry (calculated, isolated molecules, Å, at the energy minimum)

20
C4H11N3O2
H -1.14 -2.06 -1.28
H -0.76 -1.89 0.45
N -0.06 0.62 0.33
O -0.28 1.65 2.33
C -0.50 -1.55 -0.55
C -0.48 0.40 -1.99
H 0.54 -1.81 -0.77
H 1.80 0.17 -0.45
O -2.12 1.05 1.21
H 1.52 -1.32 1.43
C 1.39 0.50 0.50
H 1.77 1.49 0.71
H -2.24 0.57 0.37
H -1.13 -0.12 -2.69
N -0.76 -0.12 -0.65
N 1.86 -0.38 1.55
H 0.56 0.24 -2.29
C -0.80 1.14 1.37
H -0.70 1.46 -2.01
H 1.53 -0.03 2.44
SMILES: CN(C)N(CN)C(=O)O

21
C6H11NO3
C 1.45 0.48 -1.03
O 0.76 0.27 0.12
H -0.25 1.59 2.14
C -1.21 -1.31 -1.15
O 0.99 1.06 -1.97
C -0.55 0.85 0.17
H -1.94 1.33 1.68
C -1.59 0.03 -0.61
H -1.40 -0.44 3.10
H -2.10 -1.79 -1.56
H -0.46 -1.20 -1.93
H 2.72 -1.21 -0.80
N -0.96 -0.44 2.19
C -0.94 0.91 1.63
H -0.79 -1.92 -0.35
O -2.69 0.51 -0.73
H -0.02 -0.78 2.30
H -0.53 1.85 -0.27
H 3.35 0.27 -0.09
C 2.81 -0.13 -0.95
H 3.35 0.07 -1.87
SMILES: CC(=O)O[C@H](CN)C(C)=O

19
C6H10FNO
F -0.60 -0.16 -2.30
C 0.49 0.33 -1.54
C -0.01 -1.02 0.40
H -1.90 0.90 -0.19
C -0.97 1.27 0.26
H 1.39 -1.44 -1.04
C 0.56 -2.10 1.27
H -1.15 -0.07 1.96
H 0.91 2.07 -0.42
H 0.47 0.60 1.72
C -0.41 0.21 1.21
H 1.28 0.52 -2.26
H -1.22 2.18 0.81
N 0.95 -0.63 -0.61
H -0.40 2.26 -1.58
C 0.03 1.59 -0.84
H -0.93 -1.44 -0.04
H -0.03 -2.33 2.17
O 1.56 -2.73 1.01
SMILES: O=C[C@H]1CCC[C@H](F)N1

19
C6H10FNO
H -0.70 -1.58 -1.31
N -0.81 0.50 -0.88
F -2.55 -0.95 -0.99
H 1.08 -1.70 0.70
O 0.39 2.77 -1.76
H 2.01 2.39 -0.62
C 0.85 0.43 0.89
C -1.03 -1.23 0.80
H -1.31 -2.27 0.95
H -1.70 -0.60 1.38
C 1.03 2.07 -1.02
H 0.53 -1.19 2.29
H 0.28 1.15 1.48
H 1.25 0.00 -1.16
H -1.03 0.80 -1.82
C 0.42 -0.99 1.22
C -1.22 -0.86 -0.66
H 1.91 0.58 1.11
C 0.59 0.69 -0.59
SMILES: O=C[C@H]1CCC[C@@H](F)N1

20
C9H8ClNO
C -1.85 0.91 1.53
H -2.90 0.97 1.77
C -1.37 -0.07 0.67
H 2.49 -1.44 -1.57
H 1.91 0.77 0.67
Cl -1.56 3.07 3.13
O -1.52 -1.99 -1.89
H 0.78 -2.11 0.03
C -0.96 1.84 2.07
C 0.50 -1.22 -0.55
C 0.86 0.81 0.90
C 0.39 1.80 1.76
H -2.05 -0.79 0.24
N 0.62 -1.33 -2.62
H 1.06 2.53 2.19
C -0.39 -1.61 -1.75
C -0.01 -0.13 0.35
C 1.57 -0.86 -1.62
H 1.79 0.20 -1.68
H 0.64 -1.34 -3.63
SMILES: O=C1NC[C@H]1c1ccc(Cl)cc1

40
C18H16N2O3Si
H -1.85 -2.96 -3.50
C 0.34 2.04 1.98
N 5.68 1.21 0.20
O 2.44 -0.59 -1.62
H -3.47 2.61 0.89
Si -1.40 1.45 1.61
C 1.30 -1.24 -2.08
H 0.80 0.46 -0.04
H -3.08 0.20 2.94
H -3.23 -1.78 -1.82
H -1.43 -0.25 3.40
N 4.60 0.83 -0.61
C 5.74 0.33 1.14
C 2.97 -1.07 -0.48
H -2.51 3.63 1.97
C -2.35 -1.30 -1.43
H -2.12 1.28 3.96
C -1.10 -1.58 -2.02
C 4.13 -0.24 -0.07
H 0.37 -3.41 -4.49
H -5.85 0.19 0.99
C -2.45 2.92 1.14
C -2.08 0.59 3.12
H -2.03 3.44 0.28
C 0.27 -2.73 -3.66
C 0.05 -0.94 -1.49
H 0.32 2.74 2.81
O 2.59 -2.02 0.13
C -0.96 -2.48 -3.11
C -0.09 -0.04 -0.41
H 2.40 -2.29 -3.56
C -3.77 -0.18 0.16
H 6.44 0.28 1.95
C -2.46 -0.42 -0.38
C 1.42 -2.10 -3.14
H 0.99 1.21 2.26
O 4.79 -0.62 1.05
H 0.79 2.55 1.13
C -4.88 0.02 0.60
C -1.31 0.24 0.17
SMILES: C#Cc1cc2cccc(OC(=O)c3nnco3)c2cc1[Si](C)(C)C